Bond dissociation enthalpy by substituent, calculated (isolated molecules, 298.15 K, machine-learned potential, ±0.5 kcal/mol)

substituent: molecule; product; bond dissociation enthalpy (kcal/mol)
- vinyl: C=CCCC(C)C=C; C=CCC[C](C)C=C + [H]; 83.6
- formyl: C=CCCC(C)C=O; C=CCC[C](C)C=O + [H]; 86.0
- ethynyl: C#CC(C)CCC=C; C#C[C](C)CCC=C + [H]; 87.3
- phenyl: C=CCCC(C)c1ccccc1; C=CCC[C](C)c1ccccc1 + [H]; 87.8
- acetyl: C=CCCC(C)C(C)=O; C=CCC[C](C)C(C)=O + [H]; 88.6
- azidocarbonyl: C=CCCC(C)C(=O)N=[N+]=[N-]; C=CCC[C](C)C(=O)N=[N+]=[N-] + [H]; 89.0
- cyano: C=CCCC(C)C#N; C=CCC[C](C)C#N + [H]; 90.6
- carboxy: C=CCCC(C)C(=O)O; C=CCC[C](C)C(=O)O + [H]; 90.7
- methoxycarbonyl: C=CCCC(C)C(=O)OC; C=CCC[C](C)C(=O)OC + [H]; 90.8
- amino: C=CCCC(C)N; C=CCC[C](C)N + [H]; 91.3
- dimethylamino: C=CCCC(C)N(C)C; C=CCC[C](C)N(C)C + [H]; 91.9
- methylthio: C=CCCC(C)SC; C=CCC[C](C)SC + [H]; 92.7
- carbamoyl: C=CCCC(C)C(N)=O; C=CCC[C](C)C(N)=O + [H]; 93.1
- mercapto: C=CCCC(C)S; C=CCC[C](C)S + [H]; 93.4
- dimethylphosphoryl: C=CCCC(C)P(C)(C)=O; C=CCC[C](C)P(C)(C)=O + [H]; 93.6
- nitro: C=CCCC(C)[N+](=O)[O-]; C=CCC[C](C)[N+](=O)[O-] + [H]; 94.0
- hydroxy: C=CCCC(C)O; C=CCC[C](C)O + [H]; 94.4
- acetamido: C=CCCC(C)NC(C)=O; C=CCC[C](C)NC(C)=O + [H]; 94.7
- methoxy: C=CCCC(C)OC; C=CCC[C](C)OC + [H]; 95.6
- cyclopropyl: C=CCCC(C)C1CC1; C=CCC[C](C)C1CC1 + [H]; 95.7
- tert-butyl: C=CCCC(C)C(C)(C)C; C=CCC[C](C)C(C)(C)C + [H]; 96.3
- methyl: C=CCCC(C)C; C=CCC[C](C)C + [H]; 96.7
- aminomethyl: C=CCCC(C)CN; C=CCC[C](C)CN + [H]; 96.8
- ethyl: C=CCCC(C)CC; C=CCC[C](C)CC + [H]; 96.8
- chloro: C=CCCC(C)Cl; C=CCC[C](C)Cl + [H]; 96.8
- isopropyl: C=CCCC(C)C(C)C; C=CCC[C](C)C(C)C + [H]; 97.0
- benzyl: C=CCCC(C)Cc1ccccc1; C=CCC[C](C)Cc1ccccc1 + [H]; 97.0
- methylsulfonyl: C=CCCC(C)S(C)(=O)=O; C=CCC[C](C)S(C)(=O)=O + [H]; 97.2
- hydroxymethyl: C=CCCC(C)CO; C=CCC[C](C)CO + [H]; 97.3
- nitrosooxy: C=CCCC(C)ON=O; C=CCC[C](C)ON=O + [H]; 97.8
- bromo: C=CCCC(C)Br; C=CCC[C](C)Br + [H]; 97.9
- fluoro: C=CCCC(C)F; C=CCC[C](C)F + [H]; 98.5
- H: C=CCCCC; C=CCC[CH]C + [H]; 98.6
- trifluoromethyl: C=CCCC(C)C(F)(F)F; C=CCC[C](C)C(F)(F)F + [H]; 99.0
- sulfooxy: C=CCCC(C)OS(=O)(=O)O; C=CCC[C](C)OS(=O)(=O)O + [H]; 99.6
- acetoxy: C=CCCC(C)OC(C)=O; C=CCC[C](C)OC(C)=O + [H]; 100.0